# Computed conformers (gas phase, atoms numbered as in the SMILES, hydrogens last, ±0.1 kcal/mol)

## NC(=O)[C@@H]1C[C@@H](Br)C[C@@]2([N+](=O)[O-])CC[C@@H]2N1

conformer: shape | relative energy (kcal/mol)
1: H17-N1-C2-O3 -177°; N1-C2-C4-C5 153°; C8-C9-N10-O11 -159°; hydrogen bond N16-H···O11 2.27 Å | 0.00
2: H17-N1-C2-O3 7°; N1-C2-C4-C5 103°; C8-C9-N10-O11 -22° | 1.88
3: H17-N1-C2-O3 4°; N1-C2-C4-C5 -92°; C8-C9-N10-O11 13° | 1.89
4: H17-N1-C2-O3 -178°; N1-C2-C4-C5 175°; C8-C9-N10-O11 38°; hydrogen bond N16-H···O12 2.09 Å | 3.58

## NC(=O)[C@@H]1C[C@@H](Br)C[C@@]2([N+](=O)[O-])CC[C@H]2N1

1: H17-N1-C2-O3 -177°; N1-C2-C4-C5 147°; C8-C9-N10-O11 13° | 0.00
2: H17-N1-C2-O3 7°; N1-C2-C4-C5 -63°; C8-C9-N10-O11 179° | 2.59
3: H17-N1-C2-O3 170°; N1-C2-C4-C5 -63°; C8-C9-N10-O11 89° | 3.42
4: H17-N1-C2-O3 -6°; N1-C2-C4-C5 -44°; C8-C9-N10-O11 1°; hydrogen bond N16-H···O3 2.07 Å | 3.77
5: H17-N1-C2-O3 -4°; N1-C2-C4-C5 -12°; C8-C9-N10-O11 -76° | 5.04

## NC(=O)[C@@H]1C[C@@H](Br)C[C@]2([N+](=O)[O-])CC[C@H]2N1

1: H17-N1-C2-O3 -6°; N1-C2-C4-C5 153°; C8-C9-N10-O11 -20°; hydrogen bond N16-H···O12 2.19 Å | 0.00
2: H17-N1-C2-O3 -173°; N1-C2-C4-C5 131°; C8-C9-N10-O11 -50°; hydrogen bond N16-H···O12 2.13 Å | 1.06

## NC(=O)[C@@H]1C[C@@H](C(=O)O)[C@@H](F)[C@@H](Br)S1

1: H15-N1-C2-O3 2°; N1-C2-C4-C5 164°; C5-C6-C7-O8 -2°; C6-C7-O9-H21 -180°; C2 on C4 axial; C7 on C6 equatorial; F11 on C10 axial; Br13 on C12 equatorial | 0.00
2: H15-N1-C2-O3 168°; N1-C2-C4-C5 -139°; C5-C6-C7-O8 -4°; C6-C7-O9-H21 180°; C2 on C4 axial; C7 on C6 equatorial; F11 on C10 axial; Br13 on C12 equatorial | 0.42
3: H15-N1-C2-O3 172°; N1-C2-C4-C5 162°; C5-C6-C7-O8 167°; C6-C7-O9-H21 -178°; C2 on C4 axial; C7 on C6 equatorial; F11 on C10 axial; Br13 on C12 equatorial | 0.62
4: H15-N1-C2-O3 11°; N1-C2-C4-C5 -140°; C5-C6-C7-O8 165°; C6-C7-O9-H21 -178°; C2 on C4 axial; C7 on C6 equatorial; F11 on C10 axial; Br13 on C12 equatorial | 1.41
5: H15-N1-C2-O3 175°; N1-C2-C4-C5 178°; C5-C6-C7-O8 -167°; C6-C7-O9-H21 -178°; C2 on C4 equatorial; C7 on C6 axial; F11 on C10 equatorial; Br13 on C12 axial | 4.60